## Calculated torsional energies of Sc1cccc(/C=C/Cl)c1 (isolated molecules, the rest relaxed at each angle, atoms numbered as in the SMILES, hydrogens last, machine-learned potential, ±0.004 eV)

C5-C6-C7-C8 angle (degrees)	torsional energy (eV)
0	0.001
60	0.073
120	0.070
180	0.001
240	0.070
300	0.073